Geometry and vibrations, computed (isolated molecules, Å, at the energy minimum):

**C[C@@]1(N)CC[C@@H](CO)C[C@@H](F)CO1, C9H18FNO2**

Vibrational wavenumbers, cm⁻¹: 67, 102, 111, 142, 182, 219, 224, 246, 250, 262, 286, 309, 337, 357, 383, 403, 424, 460, 474, 486, 504, 560, 600, 744, 816, 848, 879, 896, 906, 930, 956, 984, 996, 1041, 1053, 1070, 1078, 1106, 1113, 1119, 1153, 1155, 1185, 1211, 1235, 1246, 1264, 1292, 1306, 1315, 1329, 1331, 1344, 1351, 1400, 1405, 1413, 1421, 1426, 1433, 1453, 1482, 1496, 1497, 1502, 1503, 1525, 1527, 1673, 2990, 3014, 3032, 3035, 3041, 3046, 3051, 3059, 3061, 3070, 3092, 3097, 3102, 3125, 3138, 3502, 3582, 3860
Zero-point energy: 7.482 eV
Entropy at 298.15 K (vibrations below 60 cm^-1 counted as 60): 471.4 J/(mol K)
Rotational constants (GHz): 0.990, 0.615, 0.441

31
C[C@@]1(N)CC[C@@H](CO)C[C@@H](F)CO1
H -2.297 0.490 -1.210
H 0.110 2.951 -2.457
F 2.778 -1.785 -0.932
C -0.505 2.054 -2.394
C 0.799 -1.640 0.342
H 2.535 0.599 -1.687
H 1.240 -2.434 0.945
H -1.195 -0.962 3.084
H -0.403 3.350 -0.190
C -0.473 -1.541 2.500
C -1.418 -0.360 0.544
H -0.129 1.330 -3.115
H -2.063 -1.241 0.465
H 0.514 -2.264 4.020
C 1.610 0.205 -1.264
C -0.117 -0.786 1.233
O 0.925 1.258 -0.613
H 1.032 -0.231 -2.080
N -0.950 2.505 -0.078
H -0.935 -2.500 2.239
H -1.530 2.308 -2.658
H 2.559 -0.437 0.544
C -1.297 0.236 -0.855
O 0.721 -1.744 3.243
H -1.951 0.341 1.191
H -0.818 2.201 0.878
C -0.451 1.502 -0.979
H -0.912 -0.515 -1.546
H 0.229 -2.117 -0.459
H 0.434 0.103 1.546
C 1.960 -0.875 -0.257

**C[C@@]1(N)CC[C@@H](CO)C[C@H](F)CO1, C9H18FNO2**

Vibrational wavenumbers, cm⁻¹: 55, 83, 107, 146, 176, 212, 234, 247, 260, 272, 284, 344, 356, 372, 376, 391, 428, 477, 494, 541, 552, 640, 690, 742, 782, 806, 817, 874, 897, 921, 925, 966, 975, 1002, 1030, 1052, 1073, 1095, 1116, 1130, 1139, 1145, 1166, 1208, 1225, 1250, 1286, 1295, 1308, 1331, 1348, 1370, 1379, 1384, 1393, 1404, 1409, 1418, 1422, 1427, 1431, 1480, 1485, 1490, 1492, 1498, 1508, 1514, 1660, 3012, 3020, 3022, 3032, 3038, 3050, 3054, 3061, 3074, 3082, 3092, 3097, 3110, 3130, 3147, 3514, 3612, 3846
Zero-point energy: 7.489 eV
Entropy at 298.15 K (vibrations below 60 cm^-1 counted as 60): 469.9 J/(mol K)
Rotational constants (GHz): 1.125, 0.607, 0.493

31
C[C@@]1(N)CC[C@@H](CO)C[C@H](F)CO1
N -1.237 2.547 0.909
H 0.387 2.052 2.950
H -2.857 -0.768 -0.009
C 1.104 -0.832 -1.120
H -2.201 -0.735 -2.169
H 1.955 -2.472 -2.237
F -0.959 0.816 -2.143
C -0.565 1.309 1.173
H -1.182 1.271 3.228
H 3.110 -1.612 -1.216
C -0.255 1.225 2.657
H 2.105 -2.669 0.555
C -0.313 -1.362 -1.360
H -0.582 -2.053 -0.559
C 2.085 -1.992 -1.268
H -2.721 0.946 -0.392
C 0.713 1.271 0.333
H -2.107 2.620 1.419
O -1.367 0.124 0.951
C 1.347 -0.119 0.213
C -2.145 0.033 -0.214
H 1.411 1.968 0.796
C -1.433 -0.340 -1.500
H -1.408 2.691 -0.076
H 2.429 -0.016 0.329
H 1.344 -0.128 -1.923
H 0.236 0.283 2.890
H -0.281 -1.947 -2.281
H 0.998 -0.751 1.033
H 0.500 1.664 -0.661
O 1.889 -3.023 -0.309